**Geometry of COC(COC(F)(F)F)(OC)c1ccc(Cl)cc1, C11H12ClF3O3 (calculated, gas phase, Å, at the energy minimum)**

30
C11H12ClF3O3
H 1.1761 1.8927 2.4998
C 1.4105 -1.5213 -2.5010
H -0.5187 1.9759 -0.7126
C 0.5000 -2.5672 -2.4790
C -3.0572 1.5596 -0.3291
C 0.2860 0.4545 0.5623
O -2.0362 0.7905 0.0601
C 0.3904 -0.6199 -0.5050
H -0.8868 2.1985 1.0270
F -2.8548 2.1142 -1.5304
H 1.2104 3.0836 1.1765
C -0.4679 -2.6548 -1.4866
H 2.7111 2.3104 1.7081
Cl 0.5732 -3.7871 -3.7048
C 1.6472 2.1581 1.5539
C -0.5198 -1.6758 -0.5044
H 2.1558 -1.4720 -3.2807
O -0.0810 -0.0643 1.8101
H 1.8037 -0.4982 2.5768
H -1.2702 -1.7301 0.2706
H 1.0241 -1.8270 1.6969
F -3.2950 2.5686 0.5181
H -1.1693 -3.4757 -1.4884
H 0.4061 -1.3367 3.2901
O 1.5334 1.1034 0.6068
F -4.1405 0.8090 -0.3962
C 1.3509 -0.5480 -1.5094
H 2.0608 0.2646 -1.5118
C -0.7935 1.4783 0.2170
C 0.8511 -0.9838 2.3653

Rotational constants (GHz): 0.465, 0.239, 0.185